Calculated dissociation curves (gas phase, molecules kept rigid in the shapes that they have in contact, zero with the same shapes far apart, from a machine-learned potential, ±0.4 kJ/mol)

CC(=O)SCCl and pyrrole, c1cc[nH]c1, O···N:

distance (Å): interaction energy (kJ/mol)
2.57: -15
2.77: -26
2.97: -28
3.17: -27
3.37: -24
3.67: -19
3.97: -14
4.47: -9
4.97: -6
5.97: -2
6.97: -1
8.97: 0

vinyl alcohol, C=CO and acetaldehyde, CC=O, H···O:

1.48: -12
1.68: -29
1.88: -33
2.08: -31
2.28: -27
2.58: -21
2.88: -15
3.38: -9
3.88: -6
4.88: -3
5.88: -1
7.88: 0